Conformers, calculated (gas phase, atoms numbered as in the SMILES, hydrogens last, ±0.4 kJ/mol)

CC[C@@H]1CC[C@@H](C(C)=O)CC1:

conformer: shape | ΔE (kJ/mol)
1: C1-C2-C3-C4 -173°; C5-C6-C7-C8 -74°; C2 on C3 equatorial; C7 on C6 equatorial | 0.0
2: C1-C2-C3-C4 -174°; C5-C6-C7-C8 -163°; C2 on C3 equatorial; C7 on C6 equatorial | 0.1
3: C1-C2-C3-C4 -174°; C5-C6-C7-C8 45°; C2 on C3 equatorial; C7 on C6 equatorial | 2.4
4: C1-C2-C3-C4 -179°; C5-C6-C7-C8 -85° | 22.2
5: C1-C2-C3-C4 57°; C5-C6-C7-C8 -170° | 26.7

CC[C@@H]1CC[C@H](C2CC2)CC1:

1: C1-C2-C3-C4 -64°; C5-C6-C7-C8 153°; C2 on C3 equatorial; C7 on C6 axial | 0.0
2: C1-C2-C3-C4 63°; C5-C6-C7-C8 152°; C2 on C3 equatorial; C7 on C6 axial | 3.3
3: C1-C2-C3-C4 -175°; C5-C6-C7-C8 -47°; C2 on C3 axial; C7 on C6 equatorial | 7.9
4: C1-C2-C3-C4 -66°; C5-C6-C7-C8 -123°; C2 on C3 equatorial; C7 on C6 axial | 12.7

CC[C@@H]1CC[C@@H](C2CC2)CC1:

1: C1-C2-C3-C4 -63°; C5-C6-C7-C8 -153°; C2 on C3 equatorial; C7 on C6 equatorial | 0.0
2: C1-C2-C3-C4 62°; C5-C6-C7-C8 -154°; C2 on C3 equatorial; C7 on C6 equatorial | 3.6
3: C1-C2-C3-C4 -64°; C5-C6-C7-C8 78°; C2 on C3 equatorial; C7 on C6 equatorial | 7.0
4: C1-C2-C3-C4 62°; C5-C6-C7-C8 153°; C2 on C3 equatorial; C7 on C6 equatorial | 10.6
5: C1-C2-C3-C4 -58°; C5-C6-C7-C8 -81° | 26.5

CC[C@@H]1CC[C@H](CC(C)=O)CC1:

1: C1-C2-C3-C4 -174°; C5-C6-C7-C8 69°; C6-C7-C8-C9 -168°; C2 on C3 axial; C7 on C6 equatorial | 0.0
2: C1-C2-C3-C4 -62°; C5-C6-C7-C8 179°; C6-C7-C8-C9 -60°; C2 on C3 axial; C7 on C6 equatorial | 2.4
3: C1-C2-C3-C4 -174°; C5-C6-C7-C8 150°; C6-C7-C8-C9 74°; C2 on C3 axial; C7 on C6 equatorial | 11.9
4: C1-C2-C3-C4 63°; C5-C6-C7-C8 70°; C6-C7-C8-C9 -164°; C2 on C3 axial; C7 on C6 equatorial | 16.1
5: C1-C2-C3-C4 -178°; C5-C6-C7-C8 65°; C6-C7-C8-C9 -167° | 18.0

CC[C@@H]1CC[C@H](CN)CC1:

1: C1-C2-C3-C4 -62°; C5-C6-C7-N8 175°; C6-C7-N8-H24 61°; C2 on C3 axial; C7 on C6 equatorial | 0.0
2: C1-C2-C3-C4 -175°; C5-C6-C7-N8 -64°; C6-C7-N8-H24 -76°; C2 on C3 axial; C7 on C6 equatorial | 1.9
3: C1-C2-C3-C4 -173°; C5-C6-C7-N8 -63°; C6-C7-N8-H24 59°; C2 on C3 axial; C7 on C6 equatorial | 2.1
4: C1-C2-C3-C4 -178°; C5-C6-C7-N8 61°; C6-C7-N8-H24 -65° | 17.3
5: C1-C2-C3-C4 -178°; C5-C6-C7-N8 58°; C6-C7-N8-H24 -59° | 17.5

CC[C@@H]1CC[C@@H](COC)CC1:

1: C1-C2-C3-C4 -63°; C5-C6-C7-O8 -63°; C6-C7-O8-C9 179°; C2 on C3 equatorial; C7 on C6 equatorial | 0.0
2: C1-C2-C3-C4 -174°; C5-C6-C7-O8 -61°; C6-C7-O8-C9 179°; C2 on C3 equatorial; C7 on C6 equatorial | 0.0
3: C1-C2-C3-C4 -63°; C5-C6-C7-O8 62°; C6-C7-O8-C9 179°; C2 on C3 equatorial; C7 on C6 equatorial | 1.3
4: C1-C2-C3-C4 -64°; C5-C6-C7-O8 -56°; C6-C7-O8-C9 -71°; C2 on C3 equatorial; C7 on C6 equatorial | 4.2
5: C1-C2-C3-C4 -174°; C5-C6-C7-O8 -56°; C6-C7-O8-C9 -71°; C2 on C3 equatorial; C7 on C6 equatorial | 4.2